Computed conformers (isolated molecules, atoms numbered as in the SMILES, hydrogens last, ±0.1 kcal/mol):

**CC(=O)[P@@H]Cc1ccc(C(F)(F)F)cc1**

conformer: shape, relative energy (kcal/mol)
- 1: C1-C2-P4-C5 -143°; C2-P4-C5-C6 63°; P4-C5-C6-C7 -97°; C8-C9-C10-F11 -33°, 0.00
- 2: C1-C2-P4-C5 -155°; C2-P4-C5-C6 165°; P4-C5-C6-C7 -91°; C8-C9-C10-F11 98°, 1.63
- 3: C1-C2-P4-C5 65°; C2-P4-C5-C6 45°; P4-C5-C6-C7 72°; C8-C9-C10-F11 -29°, 3.56
- 4: C1-C2-P4-C5 65°; C2-P4-C5-C6 44°; P4-C5-C6-C7 69°; C8-C9-C10-F11 161°, 3.58
- 5: C1-C2-P4-C5 116°; C2-P4-C5-C6 -67°; P4-C5-C6-C7 102°; C8-C9-C10-F11 -156°, 4.11

**CC(C)(C)C[P@@H]Br**

- 1: C1-C2-C5-P6 -65°; C2-C5-P6-Br7 180°, 0.00
- 2: C1-C2-C5-P6 -179°; C2-C5-P6-Br7 95°, 0.01
- 3: C1-C2-C5-P6 177°; C2-C5-P6-Br7 -85°, 1.30

**CC(C)(C)C[P@@H]CC#N**

- 1: C1-C2-C5-P6 -176°; C2-C5-P6-C7 92°; C5-P6-C7-C8 40°, 0.00
- 2: C1-C2-C5-P6 176°; C2-C5-P6-C7 -178°; C5-P6-C7-C8 49°, 0.17
- 3: C1-C2-C5-P6 -63°; C2-C5-P6-C7 178°; C5-P6-C7-C8 -71°, 1.15
- 4: C1-C2-C5-P6 57°; C2-C5-P6-C7 178°; C5-P6-C7-C8 166°, 1.82
- 5: C1-C2-C5-P6 -176°; C2-C5-P6-C7 97°; C5-P6-C7-C8 162°, 1.98

**CC(C)(C)C[P@@H]CO**

- 1: C1-C2-C5-P6 59°; C2-C5-P6-C7 -177°; C5-P6-C7-O8 49°; P6-C7-O8-H23 58°, 0.00
- 2: C1-C2-C5-P6 58°; C2-C5-P6-C7 174°; C5-P6-C7-O8 -80°; P6-C7-O8-H23 -56°, 0.35
- 3: C1-C2-C5-P6 -176°; C2-C5-P6-C7 96°; C5-P6-C7-O8 43°; P6-C7-O8-H23 -180°, 0.43
- 4: C1-C2-C5-P6 58°; C2-C5-P6-C7 -179°; C5-P6-C7-O8 50°; P6-C7-O8-H23 -178°, 0.45
- 5: C1-C2-C5-P6 -57°; C2-C5-P6-C7 93°; C5-P6-C7-O8 45°; P6-C7-O8-H23 -68°, 0.90